Calculated tautomers (gas phase, 298.15 K, machine-learned potential, ±0.02 eV)

tautomer A	tautomer B	ΔH (A to B) (eV)	ΔG (A to B) (eV)	B at equilibrium (%)
C=C(O)CC(O)(C#N)OC(F)(F)F	CC(=O)CC(O)(C#N)OC(F)(F)F	-0.527	-0.545	>99
CC(O)=CC(O)(C#N)OC(F)(F)F	CC(=O)CC(O)(C#N)OC(F)(F)F	-0.536	-0.538	>99